# Calculated electron affinities of radicals (gas phase, 298.15 K, machine-learned potential, ±0.4 kcal/mol)

radical,anion,electron affinity (kcal/mol)
[CH2]C(=O)N=COC,[CH2-]C(=O)N=COC,45.7